Deprotonation enthalpies of CCc1ncccc1C(=O)O (computed, isolated molecules, 298.15 K, ±2 kJ/mol):

| ion formed | atom | deprotonation enthalpy (kJ/mol) |
| --- | --- | --- |
| CCc1ncccc1C(=O)[O-] | O | 1402.7 |